# Calculated bond strengths (isolated molecules, 298.15 K, machine-learned potential, ±2 kJ/mol)

## COC(=O)c1ccc(C(C)C)cc1

{"bond": "C-C", "radicals_formed": "C[CH]c1ccc(C(=O)OC)cc1 + [CH3] (methyl radical)", "bond_dissociation_enthalpy_kj_per_mol": 317}
{"bond": "C-H", "radicals_formed": "COC(=O)c1ccc([C](C)C)cc1 + [H] (hydrogen atom)", "bond_dissociation_enthalpy_kj_per_mol": 360}
{"bond": "C-O", "radicals_formed": "[CH3] (methyl radical) + CC(C)c1ccc(C([O])=O)cc1", "bond_dissociation_enthalpy_kj_per_mol": 365}
{"bond": "C-H", "radicals_formed": "[CH2]OC(=O)c1ccc(C(C)C)cc1 + [H] (hydrogen atom)", "bond_dissociation_enthalpy_kj_per_mol": 414}
{"bond": "C-O", "radicals_formed": "C[O] (methoxy radical) + CC(C)c1ccc([C]=O)cc1", "bond_dissociation_enthalpy_kj_per_mol": 420}
{"bond": "C-C", "radicals_formed": "COC(=O)c1cc[c]cc1 + C[CH]C (isopropyl radical)", "bond_dissociation_enthalpy_kj_per_mol": 423}
{"bond": "C-H", "radicals_formed": "[CH2]C(C)c1ccc(C(=O)OC)cc1 + [H] (hydrogen atom)", "bond_dissociation_enthalpy_kj_per_mol": 425}
{"bond": "C-C", "radicals_formed": "CO[C]=O + CC(C)c1cc[c]cc1", "bond_dissociation_enthalpy_kj_per_mol": 454}
{"bond": "C-H", "radicals_formed": "COC(=O)c1c[c]c(C(C)C)cc1 + [H] (hydrogen atom)", "bond_dissociation_enthalpy_kj_per_mol": 470}
{"bond": "C-H", "radicals_formed": "COC(=O)c1[c]cc(C(C)C)cc1 + [H] (hydrogen atom)", "bond_dissociation_enthalpy_kj_per_mol": 475}

## CC(C)C1C(=O)NC1C=O

{"bond": "C-C", "radicals_formed": "CC(C)C1[CH]NC1=O + [CH]=O (formyl radical)", "bond_dissociation_enthalpy_kj_per_mol": 341}
{"bond": "C-H", "radicals_formed": "CC(C)C1[C](C=O)NC1=O + [H] (hydrogen atom)", "bond_dissociation_enthalpy_kj_per_mol": 350}
{"bond": "C-C", "radicals_formed": "[CH3] (methyl radical) + C[CH]C1C(=O)NC1C=O", "bond_dissociation_enthalpy_kj_per_mol": 371}
{"bond": "C-H", "radicals_formed": "CC(C)C1C(=O)NC1[C]=O + [H] (hydrogen atom)", "bond_dissociation_enthalpy_kj_per_mol": 378}
{"bond": "C-C", "radicals_formed": "C[CH]C (isopropyl radical) + O=CC1[CH]C(=O)N1", "bond_dissociation_enthalpy_kj_per_mol": 379}
{"bond": "C-H", "radicals_formed": "C[C](C)C1C(=O)NC1C=O + [H] (hydrogen atom)", "bond_dissociation_enthalpy_kj_per_mol": 408}
{"bond": "C-H", "radicals_formed": "CC(C)[C]1C(=O)NC1C=O + [H] (hydrogen atom)", "bond_dissociation_enthalpy_kj_per_mol": 409}
{"bond": "C-H", "radicals_formed": "[CH2]C(C)C1C(=O)NC1C=O + [H] (hydrogen atom)", "bond_dissociation_enthalpy_kj_per_mol": 429}
{"bond": "N-H", "radicals_formed": "CC(C)C1C(=O)[N]C1C=O + [H] (hydrogen atom)", "bond_dissociation_enthalpy_kj_per_mol": 457}

## CC(C)C#CCN

{"bond": "C-N", "radicals_formed": "[CH2]C#CC(C)C + [NH2] (amino radical)", "bond_dissociation_enthalpy_kj_per_mol": 307}
{"bond": "C-C", "radicals_formed": "[CH3] (methyl radical) + C[CH]C#CCN", "bond_dissociation_enthalpy_kj_per_mol": 324}
{"bond": "C-H", "radicals_formed": "CC(C)C#C[CH]N + [H] (hydrogen atom)", "bond_dissociation_enthalpy_kj_per_mol": 343}
{"bond": "C-H", "radicals_formed": "C[C](C)C#CCN + [H] (hydrogen atom)", "bond_dissociation_enthalpy_kj_per_mol": 361}
{"bond": "N-H", "radicals_formed": "CC(C)C#CC[NH] + [H] (hydrogen atom)", "bond_dissociation_enthalpy_kj_per_mol": 423}
{"bond": "C-H", "radicals_formed": "[CH2]C(C)C#CCN + [H] (hydrogen atom)", "bond_dissociation_enthalpy_kj_per_mol": 430}
{"bond": "C-C", "radicals_formed": "[C]#CC(C)C + [CH2]N", "bond_dissociation_enthalpy_kj_per_mol": 486}
{"bond": "C-C", "radicals_formed": "C[CH]C (isopropyl radical) + [C]#CCN", "bond_dissociation_enthalpy_kj_per_mol": 511}

## Cc1nnsc1NCc1noc(SCCO)n1

{"bond": "C-N", "radicals_formed": "Cc1nnsc1[NH] + [CH2]c1noc(SCCO)n1", "bond_dissociation_enthalpy_kj_per_mol": 263}
{"bond": "C-S", "radicals_formed": "Cc1nnsc1NCc1noc([S])n1 + [CH2]CO", "bond_dissociation_enthalpy_kj_per_mol": 331}
{"bond": "C-H", "radicals_formed": "Cc1nnsc1N[CH]c1noc(SCCO)n1 + [H] (hydrogen atom)", "bond_dissociation_enthalpy_kj_per_mol": 346}
{"bond": "C-C", "radicals_formed": "[CH2]Sc1nc(CNc2snnc2C)no1 + [CH2]O", "bond_dissociation_enthalpy_kj_per_mol": 358}
{"bond": "N-H", "radicals_formed": "Cc1nnsc1[N]Cc1noc(SCCO)n1 + [H] (hydrogen atom)", "bond_dissociation_enthalpy_kj_per_mol": 359}
{"bond": "C-H", "radicals_formed": "[CH2]c1nnsc1NCc1noc(SCCO)n1 + [H] (hydrogen atom)", "bond_dissociation_enthalpy_kj_per_mol": 381}
{"bond": "C-H", "radicals_formed": "Cc1nnsc1NCc1noc(SC[CH]O)n1 + [H] (hydrogen atom)", "bond_dissociation_enthalpy_kj_per_mol": 397}
{"bond": "C-O", "radicals_formed": "[CH2]CSc1nc(CNc2snnc2C)no1 + [OH] (hydroxyl radical)", "bond_dissociation_enthalpy_kj_per_mol": 406}
{"bond": "C-S", "radicals_formed": "Cc1nnsc1NCc1n[c]on1 + OCC[S]", "bond_dissociation_enthalpy_kj_per_mol": 411}
{"bond": "C-H", "radicals_formed": "Cc1nnsc1NCc1noc(S[CH]CO)n1 + [H] (hydrogen atom)", "bond_dissociation_enthalpy_kj_per_mol": 415}
{"bond": "C-C", "radicals_formed": "[CH2]Nc1snnc1C + OCCSc1n[c]no1", "bond_dissociation_enthalpy_kj_per_mol": 437}
{"bond": "O-H", "radicals_formed": "Cc1nnsc1NCc1noc(SCC[O])n1 + [H] (hydrogen atom)", "bond_dissociation_enthalpy_kj_per_mol": 450}
{"bond": "C-N", "radicals_formed": "Cc1[c]snn1 + [NH]Cc1noc(SCCO)n1", "bond_dissociation_enthalpy_kj_per_mol": 451}
{"bond": "C-C", "radicals_formed": "[CH3] (methyl radical) + OCCSc1nc(CNc2[c]nns2)no1", "bond_dissociation_enthalpy_kj_per_mol": 461}

## COc1ccc(C(F)Cl)cc1

{"bond": "C-O", "radicals_formed": "[CH3] (methyl radical) + [O]c1ccc(C(F)Cl)cc1", "bond_dissociation_enthalpy_kj_per_mol": 276}
{"bond": "C-Cl", "radicals_formed": "COc1ccc([CH]F)cc1 + [Cl] (chlorine atom)", "bond_dissociation_enthalpy_kj_per_mol": 305}
{"bond": "C-H", "radicals_formed": "COc1ccc([C](F)Cl)cc1 + [H] (hydrogen atom)", "bond_dissociation_enthalpy_kj_per_mol": 372}
{"bond": "C-H", "radicals_formed": "[CH2]Oc1ccc(C(F)Cl)cc1 + [H] (hydrogen atom)", "bond_dissociation_enthalpy_kj_per_mol": 409}
{"bond": "C-F", "radicals_formed": "COc1ccc([CH]Cl)cc1 + [F] (fluorine atom)", "bond_dissociation_enthalpy_kj_per_mol": 416}
{"bond": "C-O", "radicals_formed": "C[O] (methoxy radical) + FC(Cl)c1cc[c]cc1", "bond_dissociation_enthalpy_kj_per_mol": 428}
{"bond": "C-C", "radicals_formed": "COc1cc[c]cc1 + F[CH]Cl", "bond_dissociation_enthalpy_kj_per_mol": 435}
{"bond": "C-H", "radicals_formed": "COc1[c]cc(C(F)Cl)cc1 + [H] (hydrogen atom)", "bond_dissociation_enthalpy_kj_per_mol": 472}
{"bond": "C-H", "radicals_formed": "COc1c[c]c(C(F)Cl)cc1 + [H] (hydrogen atom)", "bond_dissociation_enthalpy_kj_per_mol": 472}

## N#Cc1cc(C(F)(F)F)[nH]n1

{"bond": "N-H", "radicals_formed": "N#CC1=N[N]C(C(F)(F)F)=C1 + [H] (hydrogen atom)", "bond_dissociation_enthalpy_kj_per_mol": 468}
{"bond": "C-C", "radicals_formed": "N#Cc1c[c][nH]n1 + F[C](F)F", "bond_dissociation_enthalpy_kj_per_mol": 475}
{"bond": "C-F", "radicals_formed": "N#Cc1cc([C](F)F)[nH]n1 + [F] (fluorine atom)", "bond_dissociation_enthalpy_kj_per_mol": 499}
{"bond": "C-H", "radicals_formed": "N#Cc1[c]c(C(F)(F)F)[nH]n1 + [H] (hydrogen atom)", "bond_dissociation_enthalpy_kj_per_mol": 515}
{"bond": "C-C", "radicals_formed": "[C]#N + FC(F)(F)c1c[c]n[nH]1", "bond_dissociation_enthalpy_kj_per_mol": 568}